## Conformers (calculated, gas phase, atoms numbered as in the SMILES, hydrogens last, ±0.4 kJ/mol)

### C(#CC1C[C@@H]2CCCCCC[C@H]2C1)C1CNCNC1

conformer,shape,energy above the lowest (kJ/mol)
1,C1 on C14 axial,0.0
2,differs in other angles,0.8
3,differs in other angles,8.1
4,differs in other angles,8.7
5,differs in other angles,9.1

### C(#C[C@@H]1C[C@H]2CCCCCC[C@H]2C1)C1CNCNC1

conformer,shape,energy above the lowest (kJ/mol)
1,C1 on C14 equatorial,0.0
2,differs in other angles,18.0
3,C1 on C14 axial,20.8
4,differs in other angles,23.7
5,differs in other angles,29.0